Calculated geometry of C#C[C@@H]1COC(=O)[C@@H]1C(F)(F)F, C7H5F3O2 (gas phase, Å, at the energy minimum)

17
C#C[C@@H]1COC(=O)[C@@H]1C(F)(F)F
H -0.243 -0.014 -2.635
C 1.067 -1.436 -0.381
C 2.117 -2.017 -0.290
H -1.442 -0.563 1.249
C -1.597 1.136 -0.057
F -0.348 1.465 2.456
C -0.108 0.372 -1.630
H 0.827 0.923 -1.562
C -0.778 0.040 0.636
F 1.154 1.376 0.913
O -2.473 1.787 0.418
C -0.191 -0.725 -0.560
H 3.042 -2.529 -0.191
O -1.200 1.253 -1.344
H -0.953 -1.441 -0.871
F 0.886 -0.282 2.269
C 0.240 0.656 1.578

Rotational constants (GHz): 1.258, 1.015, 0.665